Computed geometry and vibrations (gas phase, Å, at the energy minimum):

CC(C)(C)[C@@H]1C=C[C@H](CC#N)C=C1, C12H17N

Frequencies (harmonic, cm-1): 35, 50, 78, 122, 168, 196, 244, 259, 267, 282, 301, 325, 342, 373, 387, 417, 434, 490, 523, 556, 582, 619, 710, 755, 814, 826, 881, 932, 941, 949, 952, 961, 971, 1005, 1009, 1011, 1021, 1050, 1062, 1069, 1124, 1197, 1206, 1218, 1230, 1258, 1266, 1292, 1329, 1348, 1365, 1392, 1400, 1403, 1422, 1428, 1450, 1476, 1485, 1494, 1496, 1508, 1517, 1528, 1685, 1731, 2295, 2983, 3014, 3026, 3026, 3031, 3059, 3098, 3101, 3104, 3107, 3110, 3114, 3116, 3149, 3160, 3179, 3182
Zero-point energy: 7.134 eV
Entropy at 298.15 K (vibrations below 60 cm^-1 counted as 60): 473.6 J/(mol K)
Rotational constants (GHz): 1.567, 0.459, 0.432

30
CC(C)(C)[C@@H]1C=C[C@H](CC#N)C=C1
H -2.741 0.047 1.370
C 0.575 -0.203 -1.603
H -0.102 1.858 1.881
H 2.307 -0.199 -2.893
H 1.285 -0.928 2.741
C -0.024 -1.109 -0.480
H -1.164 -0.691 3.154
C -1.745 1.931 3.167
H 1.170 1.850 -1.906
H -0.215 1.664 -0.826
H -2.177 -0.714 -0.822
C -0.508 1.291 2.719
C -0.742 -0.174 2.286
H -0.107 -2.105 -0.935
H 0.215 1.331 3.533
H 1.856 -1.807 -2.321
H 1.414 1.277 -0.254
C 0.569 -0.808 1.936
C 0.884 -1.224 0.709
C 1.934 -0.757 -2.033
C -0.352 -0.219 -2.819
C -1.401 -0.675 -0.068
H 1.851 -1.683 0.550
C 0.745 1.232 -1.114
N -2.740 2.404 3.517
H -1.309 0.256 -2.605
H 2.676 -0.673 -1.240
C -1.723 -0.256 1.156
H -0.542 -1.241 -3.153
H 0.108 0.324 -3.644

CC(C)(C)[C@@H]1C=C[C@@H](F)C=C1, C10H15F

Frequencies (harmonic, cm-1): 41, 54, 170, 173, 225, 256, 264, 307, 310, 366, 367, 398, 432, 479, 480, 491, 579, 640, 722, 752, 812, 870, 935, 946, 950, 952, 961, 989, 994, 1006, 1019, 1046, 1054, 1064, 1130, 1185, 1203, 1218, 1258, 1264, 1326, 1344, 1359, 1385, 1402, 1402, 1426, 1428, 1448, 1485, 1494, 1496, 1509, 1516, 1527, 1684, 1728, 2991, 3026, 3026, 3028, 3032, 3098, 3102, 3106, 3111, 3115, 3116, 3170, 3170, 3190, 3192
Zero-point energy: 6.186 eV
Entropy at 298.15 K (vibrations below 60 cm^-1 counted as 60): 428.7 J/(mol K)
Rotational constants (GHz): 2.317, 0.689, 0.625

26
CC(C)(C)[C@@H]1C=C[C@@H](F)C=C1
H 1.557 1.284 -0.014
H -3.012 1.559 -0.618
C -1.333 1.463 -2.028
C 1.870 -1.355 0.678
H -0.334 -1.854 2.257
C -2.087 1.034 -0.817
H 0.790 -0.744 3.043
H 1.817 1.158 1.728
H -0.936 2.474 -1.900
H -0.641 -1.778 -0.158
C 0.169 -0.460 -1.591
H -0.787 -0.165 2.522
H -2.263 -0.202 0.850
C 0.652 -0.462 0.908
H 0.962 -1.115 -1.926
H 2.557 -1.271 1.521
F -2.232 1.560 -3.103
C -0.395 -0.710 -0.224
C 1.091 0.999 0.930
H 1.578 -2.403 0.587
H 2.416 -1.072 -0.220
H 0.194 0.651 -3.379
C -1.664 0.059 -0.012
C 0.037 -0.827 2.259
H 0.244 1.663 1.106
C -0.248 0.513 -2.401